**Enthalpies of isomers, calculated (isolated molecules, 298.15 K)**

C10H15N3 (±1 kJ/mol):

isomer	enthalpy above the lowest of these (kJ/mol)
C[C@H](c1ncn[nH]1)[C@@H]1[C@H]2CCC[C@H]21	0.0
C[C@H](c1ncn[nH]1)[C@H]1[C@H]2CCC[C@H]21	15.1

C18H26O2S (±4 kJ/mol):

isomer	enthalpy above the lowest of these (kJ/mol)
O[C@](S)(c1cccc(OC2CCCCCC2)c1)C1CCC1	33.1
C[C@H]1CSCCCC[C@H]1C(=O)[C@@H]1CCc2ccoc2CC1	0.0

C7H10NO3P (±2 kJ/mol):

isomer	enthalpy above the lowest of these (kJ/mol)
CC(=O)Oc1cc(P(C)C)no1	71.4
COC(=O)c1cc(P(C)C)on1	79.7
COC(=O)c1conc1P(C)C	67.7
CP(C)c1cc(CC(=O)O)no1	21.7
CP(C)COC(=O)c1ncco1	0.0
CP(C)c1cc(CC(=O)O)on1	24.5